Bond strengths, calculated (gas phase, 298.15 K, some bonds left out, ±2 kJ/mol)

CC1CNC2NCCC12:

| bond | radicals formed | bond dissociation enthalpy (kJ/mol) |
| --- | --- | --- |
| C-C | methyl radical ([CH3]) + [CH]1CNC2NCCC12 | 374 |
| C-H | CC1CNC2N[CH]CC12 + hydrogen atom ([H]) | 390 |
| C-H | CC1CN[C]2NCCC21 + hydrogen atom ([H]) | 390 |
| C-H | CC1[CH]NC2NCCC12 + hydrogen atom ([H]) | 395 |
| N-H | CC1C[N]C2NCCC12 + hydrogen atom ([H]) | 396 |
| N-H | CC1CNC2[N]CCC12 + hydrogen atom ([H]) | 401 |
| C-H | C[C]1CNC2NCCC12 + hydrogen atom ([H]) | 405 |
| C-H | CC1CNC2NC[CH]C12 + hydrogen atom ([H]) | 413 |
| C-H | CC1CNC2NCC[C]12 + hydrogen atom ([H]) | 423 |
| C-H | [CH2]C1CNC2NCCC12 + hydrogen atom ([H]) | 430 |

CC1CNCC(C=NCc2c(Br)cc(Br)cc2C(C)(C)C)C1:

| bond | radicals formed | bond dissociation enthalpy (kJ/mol) |
| --- | --- | --- |
| C-N | CC1CNCC(C=[N])C1 + [CH2]c1c(Br)cc(Br)cc1C(C)(C)C | 266 |
| C-C | C[C](C)c1cc(Br)cc(Br)c1CN=CC1CNCC(C)C1 + methyl radical ([CH3]) | 315 |
| C-Br | CC1CNCC(C=NCc2[c]cc(Br)cc2C(C)(C)C)C1 + bromine atom ([Br]) | 336 |
| C-Br | CC1CNCC(C=NCc2c(Br)c[c]cc2C(C)(C)C)C1 + bromine atom ([Br]) | 343 |
| C-H | CC1CNCC(C=N[CH]c2c(Br)cc(Br)cc2C(C)(C)C)C1 + hydrogen atom ([H]) | 356 |
| C-H | CC1CNC[C](C=NCc2c(Br)cc(Br)cc2C(C)(C)C)C1 + hydrogen atom ([H]) | 363 |
| C-C | [CH2]N=CC1CNCC(C)C1 + CC(C)(C)c1[c]c(Br)cc(Br)c1 | 365 |
| C-C | methyl radical ([CH3]) + CC(C)(C)c1cc(Br)cc(Br)c1CN=CC1C[CH]CNC1 | 378 |
| C-C | CC1C[CH]CNC1 + [CH]=NCc1c(Br)cc(Br)cc1C(C)(C)C | 388 |
| C-C | CC1CNCC(C=NCc2[c]cc(Br)cc2Br)C1 + tert-butyl radical (C[C](C)C) | 390 |
| C-H | CC1[CH]NCC(C=NCc2c(Br)cc(Br)cc2C(C)(C)C)C1 + hydrogen atom ([H]) | 401 |
| C-H | CC1CN[CH]C(C=NCc2c(Br)cc(Br)cc2C(C)(C)C)C1 + hydrogen atom ([H]) | 402 |
| C-H | CC1CNCC([C]=NCc2c(Br)cc(Br)cc2C(C)(C)C)C1 + hydrogen atom ([H]) | 404 |
| N-H | CC1C[N]CC(C=NCc2c(Br)cc(Br)cc2C(C)(C)C)C1 + hydrogen atom ([H]) | 404 |
| C-H | C[C]1CNCC(C=NCc2c(Br)cc(Br)cc2C(C)(C)C)C1 + hydrogen atom ([H]) | 409 |
| C-H | CC1[CH]C(C=NCc2c(Br)cc(Br)cc2C(C)(C)C)CNC1 + hydrogen atom ([H]) | 414 |
| C-H | [CH2]C(C)(C)c1cc(Br)cc(Br)c1CN=CC1CNCC(C)C1 + hydrogen atom ([H]) | 418 |
| C-H | [CH2]C1CNCC(C=NCc2c(Br)cc(Br)cc2C(C)(C)C)C1 + hydrogen atom ([H]) | 426 |
| C-H | CC1CNCC(C=NCc2c(C(C)(C)C)[c]c(Br)cc2Br)C1 + hydrogen atom ([H]) | 465 |
| C-H | CC1CNCC(C=NCc2c(Br)[c]c(Br)cc2C(C)(C)C)C1 + hydrogen atom ([H]) | 482 |

CC1CNCC(Cl)C1:

| bond | radicals formed | bond dissociation enthalpy (kJ/mol) |
| --- | --- | --- |
| C-Cl | CC1C[CH]CNC1 + chlorine atom ([Cl]) | 364 |
| C-C | methyl radical ([CH3]) + ClC1C[CH]CNC1 | 377 |
| C-H | CC1CN[CH]C(Cl)C1 + hydrogen atom ([H]) | 389 |
| C-H | CC1[CH]NCC(Cl)C1 + hydrogen atom ([H]) | 394 |
| N-H | CC1C[N]CC(Cl)C1 + hydrogen atom ([H]) | 402 |
| C-H | CC1CNC[C](Cl)C1 + hydrogen atom ([H]) | 407 |
| C-H | C[C]1CNCC(Cl)C1 + hydrogen atom ([H]) | 410 |
| C-H | CC1[CH]C(Cl)CNC1 + hydrogen atom ([H]) | 411 |
| C-H | [CH2]C1CNCC(Cl)C1 + hydrogen atom ([H]) | 426 |

CC1CNCC2CCC12:

| bond | radicals formed | bond dissociation enthalpy (kJ/mol) |
| --- | --- | --- |
| C-C | methyl radical ([CH3]) + [CH]1CNCC2CCC12 | 369 |
| C-H | CC1CN[CH]C2CCC12 + hydrogen atom ([H]) | 377 |
| C-H | CC1[CH]NCC2CCC12 + hydrogen atom ([H]) | 385 |
| N-H | CC1C[N]CC2CCC12 + hydrogen atom ([H]) | 397 |
| C-H | C[C]1CNCC2CCC12 + hydrogen atom ([H]) | 402 |
| C-H | CC1CNCC2CC[C]12 + hydrogen atom ([H]) | 413 |
| C-H | CC1CNCC2[CH]CC12 + hydrogen atom ([H]) | 424 |
| C-H | CC1CNC[C]2CCC21 + hydrogen atom ([H]) | 424 |
| C-H | CC1CNCC2C[CH]C12 + hydrogen atom ([H]) | 425 |
| C-H | [CH2]C1CNCC2CCC12 + hydrogen atom ([H]) | 426 |

CC1CNCCC1C(=O)OC=NO:

| bond | radicals formed | bond dissociation enthalpy (kJ/mol) |
| --- | --- | --- |
| N-O | CC1CNCCC1C(=O)OC=[N] + hydroxyl radical ([OH]) | 270 |
| C-O | CC1CNCCC1[C]=O + [O]C=NO | 287 |
| O-H | CC1CNCCC1C(=O)OC=N[O] + hydrogen atom ([H]) | 367 |
| C-H | CC1CNCC[C]1C(=O)OC=NO + hydrogen atom ([H]) | 378 |
| C-C | methyl radical ([CH3]) + O=C(OC=NO)C1[CH]CNCC1 | 379 |
| C-H | CC1CN[CH]CC1C(=O)OC=NO + hydrogen atom ([H]) | 386 |
| C-H | CC1[CH]NCCC1C(=O)OC=NO + hydrogen atom ([H]) | 389 |
| C-O | CC1CNCCC1C([O])=O + [CH]=NO | 398 |
| C-C | CC1[CH]CCNC1 + O=[C]OC=NO | 399 |
| N-H | CC1C[N]CCC1C(=O)OC=NO + hydrogen atom ([H]) | 403 |
| C-H | C[C]1CNCCC1C(=O)OC=NO + hydrogen atom ([H]) | 416 |
| C-H | CC1CNC[CH]C1C(=O)OC=NO + hydrogen atom ([H]) | 423 |
| C-H | [CH2]C1CNCCC1C(=O)OC=NO + hydrogen atom ([H]) | 426 |
| C-H | CC1CNCCC1C(=O)O[C]=NO + hydrogen atom ([H]) | 466 |

CC1CNCCC1C(F)F:

| bond | radicals formed | bond dissociation enthalpy (kJ/mol) |
| --- | --- | --- |
| C-C | methyl radical ([CH3]) + FC(F)C1[CH]CNCC1 | 373 |
| C-H | CC1[CH]NCCC1C(F)F + hydrogen atom ([H]) | 382 |
| C-H | CC1CN[CH]CC1C(F)F + hydrogen atom ([H]) | 384 |
| C-C | CC1[CH]CCNC1 + F[CH]F | 394 |
| N-H | CC1C[N]CCC1C(F)F + hydrogen atom ([H]) | 398 |
| C-H | CC1CNCC[C]1C(F)F + hydrogen atom ([H]) | 412 |
| C-H | C[C]1CNCCC1C(F)F + hydrogen atom ([H]) | 413 |
| C-H | CC1CNCCC1[C](F)F + hydrogen atom ([H]) | 418 |
| C-H | CC1CNC[CH]C1C(F)F + hydrogen atom ([H]) | 419 |
| C-H | [CH2]C1CNCCC1C(F)F + hydrogen atom ([H]) | 422 |
| C-F | CC1CNCCC1[CH]F + fluorine atom ([F]) | 504 |

CC1CNCNC1(CCC(=NO)C1(F)CNCNC1)[Si](C)(C)C:

| bond | radicals formed | bond dissociation enthalpy (kJ/mol) |
| --- | --- | --- |
| N-O | CC1CNCNC1(CCC(=[N])C1(F)CNCNC1)[Si](C)(C)C + hydroxyl radical ([OH]) | 247 |
| C-C | [CH2]C1([Si](C)(C)C)NCNCC1C + [CH2]C(=NO)C1(F)CNCNC1 | 283 |
| C-C | CC1CNCN[C]1[Si](C)(C)C + [CH2]CC(=NO)C1(F)CNCNC1 | 286 |
| C-Si | CC1CNCN[C]1CCC(=NO)C1(F)CNCNC1 + C[Si](C)C | 296 |
| O-H | CC1CNCNC1(CCC(=N[O])C1(F)CNCNC1)[Si](C)(C)C + hydrogen atom ([H]) | 365 |
| C-H | CC1CNCNC1(C[CH]C(=NO)C1(F)CNCNC1)[Si](C)(C)C + hydrogen atom ([H]) | 369 |
| C-Si | CC1CNCNC1(CCC(=NO)C1(F)CNCNC1)[Si](C)C + methyl radical ([CH3]) | 384 |
| N-H | CC1C[N]CNC1(CCC(=NO)C1(F)CNCNC1)[Si](C)(C)C + hydrogen atom ([H]) | 386 |
| C-H | CC1CNCNC1([CH]CC(=NO)C1(F)CNCNC1)[Si](C)(C)C + hydrogen atom ([H]) | 397 |
| C-H | CC1[CH]NCNC1(CCC(=NO)C1(F)CNCNC1)[Si](C)(C)C + hydrogen atom ([H]) | 397 |
| C-H | CC1CNCNC1(CCC(=NO)C1(F)CN[CH]NC1)[Si](C)(C)C + hydrogen atom ([H]) | 402 |
| C-C | CC1CNCNC1(CC[C]=NO)[Si](C)(C)C + F[C]1CNCNC1 | 402 |
| C-H | [CH2][Si](C)(C)C1(CCC(=NO)C2(F)CNCNC2)NCNCC1C + hydrogen atom ([H]) | 418 |
| C-F | CC1CNCNC1(CCC(=NO)[C]1CNCNC1)[Si](C)(C)C + fluorine atom ([F]) | 418 |
| N-H | CC1CNCNC1(CCC(=NO)C1(F)C[N]CNC1)[Si](C)(C)C + hydrogen atom ([H]) | 420 |
| C-H | [CH2]C1CNCNC1(CCC(=NO)C1(F)CNCNC1)[Si](C)(C)C + hydrogen atom ([H]) | 435 |